## Calculated tautomeric equilibria (gas phase, 298.15 K, ±0.3 to 0.7 kcal/mol)

tautomer A	tautomer B	ΔH (A to B) (kcal/mol)	ΔG (A to B) (kcal/mol)	B at equilibrium (%)
c1nc2c([nH]1)NC2	c1nc2c([nH]1)CN2	-1.9	-1.8	96
c1nc2c([nH]1)OCNC2	c1nc2c([nH]1)CNCO2	-0.1	0.0	52
c1nc2c([nH]1)SCN2CCCC1COCN1	c1nc2c([nH]1)N(CCCC1COCN1)CS2	-1.8	-0.7	78
c1nc2c(s1)CCN2	C1=NC2=NCCC2S1	3.9	4.0	<1
c1nc2cc(CC3CCSCS3)ncc2[nH]1	C(=C1C=c2[nH]cnc2=CN1)C1CCSCS1	25.2	24.8	<1
c1nc2cc(CC3CCSCS3)ncc2[nH]1	c1nc2cnc(CC3CCSCS3)cc2[nH]1	-2.2	-2.3	98
c1nc2cc(CC3CCSCS3)ncc2[nH]1	C(=C1C=c2nc[nH]c2=CN1)C1CCSCS1	27.8	27.2	<1
c1nc2cc(CC3CCSCS3)ncc2[nH]1	c1nc2c[nH]c(CC3CCSCS3)cc-2n1	7.1	7.4	<1